# Conformers of CC(=O)O[C@H](O)[C@@H](O)C[N+](=O)[O-] (calculated, isolated molecules, atoms numbered as in the SMILES, hydrogens last, from a machine-learned potential, ±0.4 kJ/mol)

| conformer | shape | ΔE (kJ/mol) |
| --- | --- | --- |
| 1 | C1-C2-O4-C5 -179°; C2-O4-C5-O6 -65°; O4-C5-O6-H17 70°; O4-C5-C7-O8 -67°; C5-C7-O8-H19 87°; hydrogen bond O6-H···O3 2.14 Å; hydrogen bond O8-H···O11 1.98 Å | 0.00 |
| 2 | C1-C2-O4-C5 -176°; C2-O4-C5-O6 -68°; O4-C5-O6-H17 71°; O4-C5-C7-O8 -66°; C5-C7-O8-H19 -174°; hydrogen bond O6-H···O3 2.15 Å; hydrogen bond O8-H···O12 2.13 Å | 0.59 |
| 3 | C1-C2-O4-C5 -174°; C2-O4-C5-O6 -70°; O4-C5-O6-H17 73°; O4-C5-C7-O8 178°; C5-C7-O8-H19 -49°; hydrogen bond O6-H···O3 2.24 Å | 3.46 |
| 4 | C1-C2-O4-C5 -176°; C2-O4-C5-O6 -68°; O4-C5-O6-H17 75°; O4-C5-C7-O8 -180°; C5-C7-O8-H19 -48°; hydrogen bond O6-H···O3 2.20 Å | 4.95 |
| 5 | C1-C2-O4-C5 -178°; C2-O4-C5-O6 -67°; O4-C5-O6-H17 73°; O4-C5-C7-O8 -59°; C5-C7-O8-H19 58°; hydrogen bond O6-H···O3 2.18 Å | 5.61 |